**Calculated bond dissociation enthalpy by substituent (gas phase, 298.15 K, ±0.02 eV)**

substituent     molecule                    product                             bond dissociation enthalpy (eV)
tert-butyl      COc1cc(C(C)(C)C)n[nH]1      COc1[c]c(C(C)(C)C)n[nH]1 + [H]      5.211
phenyl          COc1cc(-c2ccccc2)n[nH]1     COc1[c]c(-c2ccccc2)n[nH]1 + [H]     5.217
aminomethyl     COc1cc(CN)n[nH]1            COc1[c]c(CN)n[nH]1 + [H]            5.231
H               COc1ccn[nH]1                COc1[c]cn[nH]1 + [H]                5.240
benzyl          COc1cc(Cc2ccccc2)n[nH]1     COc1[c]c(Cc2ccccc2)n[nH]1 + [H]     5.245
2-hydroxyethyl  COc1cc(CCO)n[nH]1           COc1[c]c(CCO)n[nH]1 + [H]           5.247
acetoxy         COc1cc(OC(C)=O)n[nH]1       COc1[c]c(OC(C)=O)n[nH]1 + [H]       5.256
methylthio      COc1cc(SC)n[nH]1            COc1[c]c(SC)n[nH]1 + [H]            5.267
methoxy         COc1cc(OC)[nH]n1            COc1[c]c(OC)[nH]n1 + [H]            5.292
chloro          COc1cc(Cl)n[nH]1            COc1[c]c(Cl)n[nH]1 + [H]            5.302
cyano           COc1cc(C#N)n[nH]1           COc1[c]c(C#N)n[nH]1 + [H]           5.305
formyl          COc1cc(C=O)n[nH]1           COc1[c]c(C=O)n[nH]1 + [H]           5.309
carbamoyl       COc1cc(C(N)=O)n[nH]1        COc1[c]c(C(N)=O)n[nH]1 + [H]        5.319
carboxy         COc1cc(C(=O)O)n[nH]1        COc1[c]c(C(=O)O)n[nH]1 + [H]        5.331
methylsulfinyl  COc1cc(S(C)=O)n[nH]1        COc1[c]c(S(C)=O)n[nH]1 + [H]        5.342
nitro           COc1cc([N+](=O)[O-])n[nH]1  COc1[c]c([N+](=O)[O-])n[nH]1 + [H]  5.344

substituent      molecule                   product                            bond dissociation enthalpy (eV)
4-methoxyphenyl  COc1ccc(CC(CN)CC(=O)O)cc1  [CH2]c1ccc(OC)cc1 + NC[CH]CC(=O)O  3.281
4-chlorophenyl   NCC(CC(=O)O)Cc1ccc(Cl)cc1  NC[CH]CC(=O)O + [CH2]c1ccc(Cl)cc1  3.290
chloro           NCC(CCl)CC(=O)O            NC[CH]CC(=O)O + [CH2]Cl            3.803
H                CC(CN)CC(=O)O              [CH3] + NC[CH]CC(=O)O              3.832
cyanomethyl      N#CCCC(CN)CC(=O)O          [CH2]CC#N + NC[CH]CC(=O)O          3.847
nitro            NCC(CC(=O)O)C[N+](=O)[O-]  NC[CH]CC(=O)O + [CH2][N+](=O)[O-]  3.872

substituent  molecule                   product                            bond dissociation enthalpy (eV)
acetoxy      CC(=O)OCC(C)N[N+](=O)[O-]  CC(=O)OC[CH]N[N+](=O)[O-] + [CH3]  3.583
carbamoyl    CC(CC(N)=O)N[N+](=O)[O-]   [CH3] + NC(=O)C[CH]N[N+](=O)[O-]   3.665
vinyl        C=CCC(C)N[N+](=O)[O-]      C=CC[CH]N[N+](=O)[O-] + [CH3]      3.667
formyl       CC(CC=O)N[N+](=O)[O-]      [CH3] + O=CC[CH]N[N+](=O)[O-]      3.670
H            CC(C)N[N+](=O)[O-]         [CH3] + C[CH]N[N+](=O)[O-]         3.671
mercapto     CC(CS)N[N+](=O)[O-]        [CH3] + O=[N+]([O-])N[CH]CS        3.674
methoxy      COCC(C)N[N+](=O)[O-]       COC[CH]N[N+](=O)[O-] + [CH3]       3.708
fluoro       CC(CF)N[N+](=O)[O-]        [CH3] + O=[N+]([O-])N[CH]CF        3.715